Conformers, calculated (isolated molecules, atoms numbered as in the SMILES, hydrogens last, ±0.4 kJ/mol):

O=[N+]([O-])c1ccc([C@H](O)/C=C\[C@H]2CO2)cc1:

conformer,shape,relative energy (kJ/mol)
1,O1-N2-C4-C5 0°; C6-C7-C8-O9 6°; C7-C8-O9-H20 167°; C7-C8-C10-C11 -156°; C10-C11-C12-C13 -98°; hydrogen bond O9-H···O14 2.04 Å,0.00
2,O1-N2-C4-C5 -1°; C6-C7-C8-O9 -149°; C7-C8-O9-H20 63°; C7-C8-C10-C11 -92°; C10-C11-C12-C13 -76°,4.96
3,O1-N2-C4-C5 -2°; C6-C7-C8-O9 31°; C7-C8-O9-H20 64°; C7-C8-C10-C11 -90°; C10-C11-C12-C13 -82°,5.03
4,O1-N2-C4-C5 179°; C6-C7-C8-O9 -107°; C7-C8-O9-H20 -57°; C7-C8-C10-C11 113°; C10-C11-C12-C13 -124°; hydrogen bond O9-H···O14 2.00 Å,8.04

O=[N+]([O-])c1ccc([C@H](O)/C=C\[C@@H]2CO2)cc1:

conformer,shape,relative energy (kJ/mol)
1,O1-N2-C4-C5 180°; C6-C7-C8-O9 21°; C7-C8-O9-H20 -179°; C7-C8-C10-C11 -113°; C10-C11-C12-C13 93°,0.00
2,O1-N2-C4-C5 1°; C6-C7-C8-O9 170°; C7-C8-O9-H20 -68°; C7-C8-C10-C11 53°; C10-C11-C12-C13 107°; hydrogen bond O9-H···O14 1.93 Å,0.08
3,O1-N2-C4-C5 -2°; C6-C7-C8-O9 -146°; C7-C8-O9-H20 62°; C7-C8-C10-C11 -104°; C10-C11-C12-C13 87°,0.24
4,O1-N2-C4-C5 -1°; C6-C7-C8-O9 178°; C7-C8-O9-H20 166°; C7-C8-C10-C11 -167°; C10-C11-C12-C13 57°; hydrogen bond O9-H···O14 2.02 Å,0.68

O/C(=C\S)C[SiH3]:

conformer,shape,relative energy (kJ/mol)
1,H7-O1-C2-C3 0°; C2-C3-S4-H9 -99°; O1-C2-C5-Si6 -66°,0.00
2,H7-O1-C2-C3 1°; C2-C3-S4-H9 99°; O1-C2-C5-Si6 -65°,0.08
3,H7-O1-C2-C3 1°; C2-C3-S4-H9 98°; O1-C2-C5-Si6 -62°,0.12
4,H7-O1-C2-C3 -174°; C2-C3-S4-H9 0°; O1-C2-C5-Si6 -65°,20.33
5,H7-O1-C2-C3 180°; C2-C3-S4-H9 0°; O1-C2-C5-Si6 179°,21.71